Bond dissociation enthalpy by substituent, calculated (gas phase, 298.15 K, ±0.5 kcal/mol):

substituent: molecule | product | bond dissociation enthalpy (kcal/mol)
- methylthio: C#CC(NC(=O)c1ccccc1)SC | C#CC([NH])SC + O=[C]c1ccccc1 | 95.6
- mercapto: C#CC(S)NC(=O)c1ccccc1 | C#CC([NH])S + O=[C]c1ccccc1 | 96.1
- methylsulfonyl: C#CC(NC(=O)c1ccccc1)S(C)(=O)=O | C#CC([NH])S(C)(=O)=O + O=[C]c1ccccc1 | 96.5
- vinyl: C#CC(C=C)NC(=O)c1ccccc1 | C#CC([NH])C=C + O=[C]c1ccccc1 | 96.9
- cyano: C#CC(C#N)NC(=O)c1ccccc1 | C#CC([NH])C#N + O=[C]c1ccccc1 | 97.0
- carbamoyl: C#CC(NC(=O)c1ccccc1)C(N)=O | C#CC([NH])C(N)=O + O=[C]c1ccccc1 | 97.0
- acetyl: C#CC(NC(=O)c1ccccc1)C(C)=O | C#CC([NH])C(C)=O + O=[C]c1ccccc1 | 97.5
- acetamido: C#CC(NC(C)=O)NC(=O)c1ccccc1 | C#CC([NH])NC(C)=O + O=[C]c1ccccc1 | 97.5
- methoxycarbonyl: C#CC(NC(=O)c1ccccc1)C(=O)OC | C#CC([NH])C(=O)OC + O=[C]c1ccccc1 | 97.8
- carboxy: C#CC(NC(=O)c1ccccc1)C(=O)O | C#CC([NH])C(=O)O + O=[C]c1ccccc1 | 97.9
- amino: C#CC(N)NC(=O)c1ccccc1 | C#CC([NH])N + O=[C]c1ccccc1 | 97.9
- nitro: C#CC(NC(=O)c1ccccc1)[N+](=O)[O-] | C#CC([NH])[N+](=O)[O-] + O=[C]c1ccccc1 | 98.0

- hydroxymethyl: CC(=O)NC(N)C(=O)NCCO | CC(=O)NC(N)[C]=O + [NH]CCO | 102.0
- carbamoyl: CC(=O)NC(N)C(=O)NCC(N)=O | CC(=O)NC(N)[C]=O + [NH]CC(N)=O | 102.8
- carboxy: CC(=O)NC(N)C(=O)NCC(=O)O | CC(=O)NC(N)[C]=O + [NH]CC(=O)O | 103.4
- ethynyl: C#CCNC(=O)C(N)NC(C)=O | C#CC[NH] + CC(=O)NC(N)[C]=O | 103.8
- cyano: CC(=O)NC(N)C(=O)NCC#N | CC(=O)NC(N)[C]=O + N#CC[NH] | 103.8
- H: CNC(=O)C(N)NC(C)=O | C[NH] + CC(=O)NC(N)[C]=O | 104.2
- acetamido: CC(=O)NCNC(=O)C(N)NC(C)=O | CC(=O)NC[NH] + CC(=O)NC(N)[C]=O | 104.2
- acetyl: CC(=O)CNC(=O)C(N)NC(C)=O | CC(=O)C[NH] + CC(=O)NC(N)[C]=O | 104.3
- methoxy: COCNC(=O)C(N)NC(C)=O | COC[NH] + CC(=O)NC(N)[C]=O | 104.3
- trifluoromethyl: CC(=O)NC(N)C(=O)NCC(F)(F)F | CC(=O)NC(N)[C]=O + [NH]CC(F)(F)F | 104.4
- benzyl: CC(=O)NC(N)C(=O)NCCc1ccccc1 | CC(=O)NC(N)[C]=O + [NH]CCc1ccccc1 | 104.7
- acetoxy: CC(=O)NC(N)C(=O)NCOC(C)=O | CC(=O)NC(N)[C]=O + CC(=O)OC[NH] | 105.3

- H: C#CCC1C=CCC1 | C#CCC1[CH]CC=C1 + [H] | 97.2
- methylsulfonyl: C#CCC1CCC=C1S(C)(=O)=O | C#CCC1[CH]CC=C1S(C)(=O)=O + [H] | 97.2
- phenoxy: C#CCC1CCC=C1Oc1ccccc1 | C#CCC1[CH]CC=C1Oc1ccccc1 + [H] | 97.4
- methyl: C#CCC1CCC=C1C | C#CCC1[CH]CC=C1C + [H] | 97.4
- fluoro: C#CCC1CCC=C1F | C#CCC1[CH]CC=C1F + [H] | 97.5
- vinyl: C#CCC1CCC=C1C=C | C#CCC1[CH]CC=C1C=C + [H] | 97.9